Relaxed molecules, computed positions (Å). Atoms in the order of the SMILES, hydrogens last

# FC(F)(F)O/C=C\C=C\[SiH3]

Angles: F1–C2–F3 109°, F1–C2–F4 106°, F1–C2–O5 112°, F3–C2–F4 109°, F3–C2–O5 108°, F4–C2–O5 112°, C2–O5–C6 116°, O5–C6–C7 120°, C6–C7–C8 125°, C7–C8–C9 123°, C8–C9–Si10 122°

C6=C7 Z: O5 and C8 on the same side
C8=C9 E: C7 and Si10 on opposite sides

atom x y z
F1 3.77 0.58 1.31
C2 2.62 0.93 1.89
F3 2.55 0.37 3.08
F4 2.66 2.26 2.04
O5 1.55 0.53 1.18
C6 1.46 1.03 -0.11
C7 0.44 0.68 -0.89
C8 -0.64 -0.21 -0.49
C9 -1.66 -0.54 -1.30
Si10 -3.02 -1.69 -0.77
H11 2.26 1.69 -0.41
H12 0.42 1.10 -1.89
H13 -0.58 -0.61 0.52
H14 -1.67 -0.12 -2.30
H15 -3.08 -2.87 -1.65
H16 -4.33 -1.01 -0.84
H17 -2.76 -2.11 0.62

# O=[N+]([O-])c1ccc(C2CCC2)[nH]1

Angles: O1–N2–O3 125°, O1–N2–C4 118°, O3–N2–C4 117°, N2–C4–C5 131°, N2–C4–N12 119°, C5–C4–N12 110°, C4–C5–C6 105°, C5–C6–C7 108°, C6–C7–C8 130°, C6–C7–N12 108°, C8–C7–N12 122°, C7–C8–C9 120°, C7–C8–C11 120°, C9–C8–C11 87°, C8–C9–C10 88°, C9–C10–C11 89°, C8–C11–C10 88°, C4–N12–C7 109°

atom x y z
O1 -3.99 0.00 2.37
N2 -3.27 -0.32 1.43
O3 -3.62 -1.03 0.49
C4 -1.94 0.16 1.42
C5 -1.27 0.97 2.31
C6 0.03 1.11 1.78
C7 0.10 0.40 0.60
C8 1.23 0.23 -0.35
C9 1.03 0.55 -1.86
C10 1.98 -0.62 -2.18
C11 1.67 -1.20 -0.79
N12 -1.12 -0.17 0.39
H13 -1.68 1.38 3.22
H14 0.84 1.68 2.21
H15 2.09 0.78 0.03
H16 1.29 1.55 -2.19
H17 0.01 0.33 -2.17
H18 1.75 -1.23 -3.05
H19 3.01 -0.28 -2.25
H20 0.81 -1.87 -0.82
H21 2.47 -1.67 -0.22
H22 -1.41 -0.76 -0.37